Isomers, computed (isolated molecules, 298.15 K):

C7H10N4OS (±0.01 eV):

isomer: ΔH relative to the lowest isomer listed (eV)
- C1C[C@]2(Sc3nnn[nH]3)COC[C@H]12: 0.000
- C1C[C@]2(Sc3nnn[nH]3)COC[C@@H]12: 1.164

C11H9NO4 (±0.03 eV):

- CC(=O)Oc1cc2cccc(C(=O)O)c2[nH]1: 0.000
- CC(=O)Oc1ccc2c(C(=O)O)c[nH]c2c1: 0.063
- CC(=O)Oc1c[nH]c2cc(C(=O)O)ccc12: 0.220
- COC(=O)c1cc(O)cc2nccc(O)c12: 0.774
- COc1ccc(-c2cc(C(=O)O)on2)cc1: 2.530
- O=C(O)[C@H]1C=C(c2ccc([N+](=O)[O-])cc2)C1: 4.541
- CC(=O)CC(=C=O)c1ccc([N+](=O)[O-])cc1: 4.661
- C#CC[C@H](C(=O)O)c1ccc([N+](=O)[O-])cc1: 4.988
- O=C(C(=O)C1CC1)c1ccc([N+](=O)[O-])cc1: 5.007
- C#C[C@H](Cc1ccc([N+](=O)[O-])cc1)C(=O)O: 5.046
- C=C/C=C(/C(=O)Oc1ccccc1)[N+](=O)[O-]: 5.046
- O=C(O)[C@@H]1[C@H]2[C@H](c3ccc([N+](=O)[O-])cc3)[C@@H]12: 5.338

C5H9BO2 (±0.008 eV):

- C=C/C(C)=C/B(O)O: 0.000
- C=C/C(C)=C\B(O)O: 0.012